# Bond strengths of O=CCCP(=O)(O)O, computed (gas phase, 298.15 K, from a machine-learned potential, ±0.5 kcal/mol)

bond: radicals formed | bond dissociation enthalpy (kcal/mol)
- C-C: formyl radical, [CH]=O + [CH2]CP(=O)(O)O | 85.9
- C-C: [CH2]C=O + [CH2]P(=O)(O)O | 86.0
- C-P: [CH2]CC=O + O=[P](O)O | 94.7
- O-P: O=CCC[P](=O)O + hydroxyl radical, [OH] | 122.7
- C-H: O=[C]CCP(=O)(O)O + hydrogen atom, [H] | 92.0
- C-H: O=C[CH]CP(=O)(O)O + hydrogen atom, [H] | 90.7
- C-H: O=CC[CH]P(=O)(O)O + hydrogen atom, [H] | 99.8
- O-H: [O]P(=O)(O)CCC=O + hydrogen atom, [H] | 115.9